## Calculated tautomers (isolated molecules, 298.15 K, ±0.3 to 0.7 kcal/mol)

tautomer A	tautomer B	ΔH (A to B) (kcal/mol)	ΔG (A to B) (kcal/mol)
CC(=O)NCSC(=O)C[N+](=O)[O-]	CC(O)=NCSC(=O)C[N+](=O)[O-]	16.1	16.1
CC(=O)NCSC(=O)C[N+](=O)[O-]	CC(=O)NCSC(O)=C[N+](=O)[O-]	9.4	10.5
CC(=O)NCSC(=O)C[N+](=O)[O-]	CC(O)=NCSC(=O)C=[N+]([O-])O	25.0	25.8
CC(=O)NCSC(=O)C[N+](=O)[O-]	C=C(O)NCSC(=O)C=[N+]([O-])O	36.2	37.7
CC(=O)NCSC(=O)Cc1ccc(Cl)cc1	CC(=O)NCSC(O)=Cc1ccc(Cl)cc1	15.2	15.9
CC(=O)NCSC(=O)Cc1ccc(Cl)cc1	C=C(O)NCSC(=O)Cc1ccc(Cl)cc1	26.7	28.0
CC(=O)NCSC(=O)Cc1ccc(Cl)cc1	C=C(O)NCSC(O)=Cc1ccc(Cl)cc1	40.8	41.7
CC(=O)NCSC(=O)Cc1ccc(Cl)cc1	CC(O)=NCSC(O)=Cc1ccc(Cl)cc1	26.7	27.3
CC(=O)NCSC(C)=O	C=C(O)SCNC(C)=O	18.0	19.5
CC(=O)NCSC(C)=O	C=C(O)SCN=C(C)O	32.3	33.7
CC(=O)NCSC(C)=O	CC(=O)SCN=C(C)O	11.9	13.2
CC(=O)NCSC(C)=O	C=C(O)NCSC(=C)O	45.1	46.8
CC(=O)OCC(=O)SCC(C)(C)C	C=C(O)OCC(=O)SCC(C)(C)C	27.3	28.1
CC(=O)OCC(=O)SCC(C)(C)C	CC(=O)OC=C(O)SCC(C)(C)C	19.3	18.7
CC(=O)OCC(=O)SCC(C)(C)C	C=C(O)OC=C(O)SCC(C)(C)C	45.5	45.3
CC(=O)SCB(O)O	C=C(O)SCB(O)O	23.2	23.4
CC(=O)SCBr	C=C(O)SCBr	19.5	20.1
CC(=O)SCC(C)(C)C	C=C(O)SCC(C)(C)C	21.8	22.6
CC(=O)SCC(F)(F)F	C=C(O)SCC(F)(F)F	20.6	21.3